**Bonds broken and formed, computed (gas phase, 298.15 K, bond dissociation enthalpies in kcal/mol, ±0.5 kcal/mol)**

OCC1CCCC(CO)C1 + chloromethane (CCl) → CC1CCCC(CO)C1 + OCCl; broken C-C in OCC1CCCC(CO)C1 86.0, C-Cl in chloromethane (CCl) 83.6; formed C-C in CC1CCCC(CO)C1 89.2, C-Cl in OCCl 83.2; ΔH 169.6 - 172.4 = -2.8 kcal/mol

OCC1CCCC(F)C1 + water (O) → OC(O)C1CCCC(F)C1 + hydrogen ([H][H]); broken C-H in OCC1CCCC(F)C1 95.4, O-H in water (O) 118.6; formed C-O in OC(O)C1CCCC(F)C1 99.8, H-H in hydrogen ([H][H]) 104.1; ΔH 214.0 - 203.9 = 10.1 kcal/mol

OCC1CCCC(O)C1 + ammonia (N) → hydroxylamine (NO) + hydroxymethylcyclohexane (OCC1CCCCC1); broken O-C in OCC1CCCC(O)C1 96.1, N-H in ammonia (N) 107.2; formed O-N in hydroxylamine (NO) 63.6, C-H in hydroxymethylcyclohexane (OCC1CCCCC1) 99.0; ΔH 203.3 - 162.6 = 40.7 kcal/mol

OCC1CCCC(S)C1 + hydrogen fluoride (F) → OCC1CCC(F)C(S)C1 + hydrogen ([H][H]); broken C-H in OCC1CCCC(S)C1 98.8, F-H in hydrogen fluoride (F) 136.3; formed C-F in OCC1CCC(F)C(S)C1 114.5, H-H in hydrogen ([H][H]) 104.1; ΔH 235.1 - 218.6 = 16.5 kcal/mol

OOC1CCCCC1 + chlorine (ClCl) → OOC1CCC(Cl)CC1 + hydrogen chloride (Cl); broken C-H in OOC1CCCCC1 99.3, Cl-Cl in chlorine (ClCl) 57.8; formed C-Cl in OOC1CCC(Cl)CC1 86.6, H-Cl in hydrogen chloride (Cl) 103.0; ΔH 157.1 - 189.6 = -32.5 kcal/mol